Isomers, computed (gas phase, 298.15 K, ±2 kJ/mol)

**C13H10N2S2**

isomer: enthalpy above the lowest of these (kJ/mol)
- c1ccc2cc(SCc3ncns3)ccc2c1: 0.0
- c1ccc(CSc2cc3ncsc3cn2)cc1: 15.1

**C9H12**

- C=C/C=C/C=C/C(=C)C: 0.0
- C#CC/C=C/C=C/CC: 95.2